Calculated conformers (gas phase, atoms numbered as in the SMILES, hydrogens last, from a machine-learned potential, ±0.004 eV)

CNc1cn([C@H](/C=C\c2ccccc2)Oc2nnn[nH]2)nn1

conformer: shape, relative energy (eV)
1: C1-N2-C3-C4 -19°; C4-N5-C6-C7 42°; N5-C6-C7-C8 140°; C7-C8-C9-C10 48°; N5-C6-O15-C16 -87°; hydrogen bond N20-H···N21 2.06 Å, 0.000
2: C1-N2-C3-C4 -165°; C4-N5-C6-C7 -146°; N5-C6-C7-C8 137°; C7-C8-C9-C10 -140°; N5-C6-O15-C16 -78°, 0.001
3: C1-N2-C3-C4 165°; C4-N5-C6-C7 33°; N5-C6-C7-C8 98°; C7-C8-C9-C10 -38°; N5-C6-O15-C16 -83°; hydrogen bond N20-H···N21 2.03 Å, 0.015
4: C1-N2-C3-C4 -166°; C4-N5-C6-C7 37°; N5-C6-C7-C8 38°; C7-C8-C9-C10 -137°; N5-C6-O15-C16 -75°; hydrogen bond N20-H···N21 2.03 Å, 0.030

COC(=O)c1cscc1F

1: C1-O2-C3-O4 0°; O2-C3-C5-C6 -180°, 0.000
2: C1-O2-C3-O4 0°; O2-C3-C5-C6 0°, 0.019

15
COC(=O)c1cscc1F conformer 1, 0.000 eV
C 0.379 2.802 0.390
O 0.516 1.426 0.016
C -0.484 0.642 0.429
O -1.430 1.033 1.067
C -0.304 -0.765 0.015
C -1.235 -1.714 0.350
S -0.828 -3.256 -0.234
C 0.616 -2.686 -0.954
C 0.756 -1.350 -0.737
F 1.798 -0.661 -1.192
H 0.340 2.896 1.472
H 1.256 3.296 -0.010
H -0.529 3.219 -0.038
H -2.135 -1.543 0.915
H 1.284 -3.336 -1.490

15
COC(=O)c1cscc1F conformer 2, 0.019 eV
C 2.464 -0.618 1.427
O 1.559 -0.310 0.361
C 0.282 -0.152 0.756
O -0.081 -0.254 1.899
C -0.596 0.158 -0.388
C -0.173 0.272 -1.687
S -1.448 0.636 -2.751
C -2.603 0.647 -1.488
C -2.002 0.378 -0.298
F -2.670 0.323 0.847
H 2.178 -1.550 1.907
H 3.439 -0.708 0.962
H 2.462 0.179 2.167
H 0.833 0.156 -2.048
H -3.645 0.844 -1.666